Electron affinities of radicals, calculated (isolated molecules, 298.15 K, ±0.5 kcal/mol)

radical: anion, electron affinity (kcal/mol)
[CH2]S(=O)(=O)c1ccco1: [CH2-]S(=O)(=O)c1ccco1, 55.9
[CH2]S(=O)(=O)c1ccc(OS(=O)(=O)O)o1: [CH2-]S(=O)(=O)c1ccc(OS(=O)(=O)O)o1, 69.1
[CH2]S(=O)(=O)c1ccc([N+](=O)[O-])o1: [CH2-]S(=O)(=O)c1ccc([N+](=O)[O-])o1, 70.5